Enthalpies of isomers, calculated (gas phase, 298.15 K):

C6H8ClNO2 (±0.8 kJ/mol):

isomer	relative enthalpy (kJ/mol)
NC(=O)[C@H]1CC[C@@H](Cl)C1=O	1.5
NC(=O)[C@H]1CC[C@H](Cl)C1=O	0.0

C15H26FNO (±1.2 kJ/mol):

isomer	relative enthalpy (kJ/mol)
CC(C)[C@]1(/C=N\O)[C@H](C)[C@H](C)[C@H]2CCCC[C@@]21F	31.8
CC(C)[C@]1(/C=N/O)[C@H](C)[C@H](C)[C@H]2CCCC[C@@]21F	20.9
CC(C)[C@]1(/C=N/O)[C@@H](C)[C@@H](C)[C@@H]2CCCC[C@@]21F	14.1
CC(C)[C@]1(/C=N/O)[C@@H](C)[C@H](C)[C@H]2CCCC[C@@]21F	0.0

C12H21N3O3S2 (±4 kJ/mol):

isomer	relative enthalpy (kJ/mol)
CNc1cscc1N[C@H]1C[C@@](OC)(S(C)(=O)=O)CCN1	29.3
CC(C)(CSC1CCCCC1)c1noc(S(N)(=O)=O)n1	16.7
O=S(=O)(N[C@H]1O[C@H]2NCC[C@@H]12)[C@@H]1C[C@H]2CCNC[C@@H]2S1	0.0

C9H16OS (±0.9 kJ/mol):

isomer	relative enthalpy (kJ/mol)
CSC/C=C\C(=O)CC(C)C	4.9
CSC/C=C/C(=O)CC(C)C	0.0

C14H19N3O5S (±1.4 kJ/mol):

isomer	relative enthalpy (kJ/mol)
COCOc1nccc2c1[C@H]([N+](=O)[O-])S[C@H]1CCCC[C@@]21NO	26.8
COCOc1nccc2c1[C@H]([N+](=O)[O-])S[C@@H]1CCCC[C@]21NO	14.3
COCOc1nccc2c1[C@H]([N+](=O)[O-])S[C@@H]1CCCC[C@@]21NO	7.3
COCOc1nccc2c1[C@H]([N+](=O)[O-])S[C@H]1CCCC[C@]21NO	0.0

C15H30N4O3 (±1.3 kJ/mol):

isomer	relative enthalpy (kJ/mol)
CN[C@H]1CCNC[C@H]1O[C@@H]1CC[C@H]2[C@@H](C)[C@@H](NO)CN[C@H]2O1	33.4
CN[C@H]1CCNC[C@H]1O[C@@H]1CC[C@H]2[C@@H](C)[C@H](NO)CN[C@H]2O1	17.2
CN[C@H]1CCNC[C@H]1O[C@H]1CC[C@H]2[C@H](C)[C@H](NO)CN[C@@H]2O1	15.9
CN[C@H]1CCNC[C@H]1O[C@@H]1CC[C@@H]2[C@@H](C)[C@@H](NO)CN[C@H]2O1	0.0

C12H11NO4 (±1.1 kJ/mol):

isomer	relative enthalpy (kJ/mol)
C=C(CO/C=C\C=O)c1ccc([N+](=O)[O-])cc1	12.3
C=C(CO/C=C/C=O)c1ccc([N+](=O)[O-])cc1	0.0

C18H24N2 (±1.3 kJ/mol):

isomer	relative enthalpy (kJ/mol)
C(=C/N1C[C@@H]2CCC[C@H]2[C@@H]2CC[C@@H]2C1)/c1ccccn1	25.1
C(=C/N1C[C@@H]2CCC[C@@H]2[C@H]2CC[C@@H]2C1)/c1ccccn1	22.6
C(=C/N1C[C@H]2CCC[C@@H]2[C@@H]2CC[C@@H]2C1)/c1ccccn1	18.2
C(=C\N1C[C@H]2CCC[C@H]2[C@@H]2CC[C@@H]2C1)/c1ccccn1	0.0